**Conformers (calculated, gas phase, atoms numbered as in the SMILES, hydrogens last, ±0.1 kcal/mol)**

CC(=O)N[C@@H](F)CCC(=O)O

{"conformer": "1", "shape": "C1-C2-N4-C5 -174°; C2-N4-C5-F6 87°; N4-C5-C7-C8 60°; C5-C7-C8-C9 -83°; C7-C8-C9-O10 -5°; hydrogen bond N4-H···O10 2.22 Å", "energy_above_the_lowest_kcal_per_mol": 0.00}
{"conformer": "2", "shape": "C1-C2-N4-C5 12°; C2-N4-C5-F6 77°; N4-C5-C7-C8 -176°; C5-C7-C8-C9 -69°; C7-C8-C9-O10 0°", "energy_above_the_lowest_kcal_per_mol": 1.48}
{"conformer": "3", "shape": "C1-C2-N4-C5 -174°; C2-N4-C5-F6 87°; N4-C5-C7-C8 -177°; C5-C7-C8-C9 -71°; C7-C8-C9-O10 -7°", "energy_above_the_lowest_kcal_per_mol": 1.78}
{"conformer": "4", "shape": "C1-C2-N4-C5 15°; C2-N4-C5-F6 79°; N4-C5-C7-C8 61°; C5-C7-C8-C9 66°; C7-C8-C9-O10 -3°", "energy_above_the_lowest_kcal_per_mol": 1.95}
{"conformer": "5", "shape": "C1-C2-N4-C5 -174°; C2-N4-C5-F6 135°; N4-C5-C7-C8 63°; C5-C7-C8-C9 67°; C7-C8-C9-O10 12°", "energy_above_the_lowest_kcal_per_mol": 2.42}

C#CC[C@@H](C#N)c1ccccc1

{"conformer": "1", "shape": "C2-C3-C4-C5 174°; C3-C4-C7-C8 -81°", "energy_above_the_lowest_kcal_per_mol": 0.00}
{"conformer": "2", "shape": "C2-C3-C4-C5 61°; C3-C4-C7-C8 -93°", "energy_above_the_lowest_kcal_per_mol": 0.23}
{"conformer": "3", "shape": "C2-C3-C4-C5 -63°; C3-C4-C7-C8 -96°", "energy_above_the_lowest_kcal_per_mol": 0.49}

CC(=O)NC(=C=O)CCC(=O)O

{"conformer": "1", "shape": "C1-C2-N4-C5 180°; C2-N4-C5-C6 0°; N4-C5-C8-C9 178°; C5-C8-C9-C10 -180°; C8-C9-C10-O11 1°", "energy_above_the_lowest_kcal_per_mol": 0.00}
{"conformer": "2", "shape": "C1-C2-N4-C5 -177°; C2-N4-C5-C6 -1°; N4-C5-C8-C9 71°; C5-C8-C9-C10 -174°; C8-C9-C10-O11 7°", "energy_above_the_lowest_kcal_per_mol": 0.35}
{"conformer": "3", "shape": "C1-C2-N4-C5 -177°; C2-N4-C5-C6 -1°; N4-C5-C8-C9 -62°; C5-C8-C9-C10 -52°; C8-C9-C10-O11 119°", "energy_above_the_lowest_kcal_per_mol": 0.37}

CC(C)(C)[C@@]12CC[C@@H]1CCCN2

{"conformer": "1", "shape": "C1-C2-C5-C6 57°", "energy_above_the_lowest_kcal_per_mol": 0.00}
{"conformer": "2", "shape": "C1-C2-C5-C6 -47°", "energy_above_the_lowest_kcal_per_mol": 2.14}
{"conformer": "3", "shape": "C1-C2-C5-C6 -52°", "energy_above_the_lowest_kcal_per_mol": 2.73}